Relaxed molecules, computed positions (Å). Atoms in the order of the SMILES, hydrogens last

C=CC[C@@H](O)/C=C/C(=O)c1cccs1

{"atoms": ["C", "C", "C", "C", "O", "C", "C", "C", "O", "C", "C", "C", "C", "S", "H", "H", "H", "H", "H", "H", "H", "H", "H", "H", "H", "H"],
 "positions": [[-2.675, -2.535, -1.847], [-2.644, -1.642, -0.856], [-2.611, -2.012, 0.594], [-1.205, -1.813, 1.186], [-0.264, -2.645, 0.542], [-0.816, -0.367, 1.173], [0.306, 0.112, 0.632], [0.591, 1.568, 0.67], [-0.199, 2.375, 1.129], [1.884, 2.032, 0.129], [2.304, 3.34, 0.088], [3.589, 3.485, -0.481], [4.125, 2.282, -0.864], [3.075, 0.982, -0.535], [-2.667, -2.228, -2.883], [-2.727, -3.596, -1.642], [-2.591, -0.586, -1.096], [-2.883, -3.06, 0.719], [-3.319, -1.405, 1.161], [-1.231, -2.147, 2.227], [-0.431, -2.584, -0.405], [-1.501, 0.334, 1.639], [1.022, -0.562, 0.181], [1.689, 4.145, 0.462], [4.098, 4.427, -0.603], [5.083, 2.1, -1.32]]}

CC(=O)OC#CCc1ccc(F)cc1

{"atoms": ["C", "C", "O", "O", "C", "C", "C", "C", "C", "C", "C", "F", "C", "C", "H", "H", "H", "H", "H", "H", "H", "H", "H"],
 "positions": [[-3.286, -2.139, -2.949], [-2.252, -1.553, -2.047], [-1.342, -0.839, -2.335], [-2.488, -1.969, -0.741], [-1.636, -1.512, 0.159], [-0.878, -1.109, 0.998], [0.075, -0.579, 1.969], [0.992, 0.488, 1.403], [1.828, 1.182, 2.278], [2.699, 2.16, 1.814], [2.718, 2.431, 0.456], [3.554, 3.379, -0.002], [1.903, 1.765, -0.437], [1.037, 0.788, 0.045], [-4.277, -1.862, -2.597], [-3.215, -3.224, -2.922], [-3.127, -1.777, -3.957], [-0.471, -0.167, 2.82], [0.68, -1.401, 2.36], [1.799, 0.96, 3.337], [3.348, 2.707, 2.48], [1.947, 2.009, -1.488], [0.389, 0.262, -0.644]]}

Cc1ccc([C@@H](F)CCC#N)cc1

{"atoms": ["C", "C", "C", "C", "C", "C", "F", "C", "C", "C", "N", "C", "C", "H", "H", "H", "H", "H", "H", "H", "H", "H", "H", "H", "H"],
 "positions": [[-2.745, -2.297, 1.567], [-1.541, -1.561, 1.053], [-1.14, -0.356, 1.626], [0.004, 0.3, 1.184], [0.764, -0.233, 0.148], [1.965, 0.503, -0.37], [3.009, -0.394, -0.586], [1.714, 1.205, -1.695], [0.592, 2.241, -1.614], [0.865, 3.27, -0.609], [1.102, 4.053, 0.207], [0.366, -1.433, -0.437], [-0.771, -2.088, 0.016], [-2.463, -2.983, 2.367], [-3.213, -2.884, 0.779], [-3.486, -1.608, 1.969], [-1.722, 0.07, 2.434], [0.306, 1.231, 1.648], [2.31, 1.221, 0.376], [2.641, 1.681, -2.015], [1.442, 0.456, -2.438], [-0.352, 1.76, -1.352], [0.459, 2.729, -2.578], [0.956, -1.862, -1.236], [-1.065, -3.025, -0.441]]}

N#CC[C@@H]1CCC=C1N

{"atoms": ["N", "C", "C", "C", "C", "C", "C", "C", "N", "H", "H", "H", "H", "H", "H", "H", "H", "H", "H"],
 "positions": [[1.725, 2.518, 1.857], [1.491, 1.416, 1.595], [1.126, 0.045, 1.245], [-0.313, -0.061, 0.708], [-0.633, -1.506, 0.295], [-0.349, -1.574, -1.217], [-0.484, -0.138, -1.642], [-0.492, 0.694, -0.59], [-0.687, 2.069, -0.57], [1.237, -0.573, 2.136], [1.829, -0.321, 0.494], [-0.994, 0.307, 1.477], [-0.069, -2.239, 0.872], [-1.692, -1.691, 0.468], [-1.051, -2.237, -1.723], [0.652, -1.964, -1.423], [-0.545, 0.178, -2.674], [-0.186, 2.56, 0.153], [-0.565, 2.516, -1.464]]}

CC(=C=O)Cc1ccccc1

{"atoms": ["C", "C", "C", "O", "C", "C", "C", "C", "C", "C", "C", "H", "H", "H", "H", "H", "H", "H", "H", "H", "H"],
 "positions": [[-0.781, -0.721, 2.299], [-1.193, 0.557, 1.62], [-2.425, 1.003, 1.718], [-3.518, 1.405, 1.803], [-0.185, 1.323, 0.796], [0.352, 0.505, -0.355], [-0.516, 0.014, -1.333], [-0.033, -0.744, -2.391], [1.328, -1.029, -2.484], [2.197, -0.549, -1.513], [1.708, 0.214, -0.455], [-0.42, -1.44, 1.562], [-1.608, -1.174, 2.842], [0.027, -0.532, 3.008], [0.648, 1.623, 1.437], [-0.638, 2.24, 0.417], [-1.574, 0.223, -1.255], [-0.715, -1.115, -3.143], [1.703, -1.622, -3.305], [3.253, -0.77, -1.574], [2.388, 0.585, 0.301]]}

SCSSCCCl

{"atoms": ["S", "C", "S", "S", "C", "C", "Cl", "H", "H", "H", "H", "H", "H", "H"],
 "positions": [[0.999, -2.039, 1.438], [0.715, -0.542, 2.4], [-0.264, 0.772, 1.615], [0.837, 1.227, -0.031], [0.032, 0.248, -1.334], [-1.327, 0.812, -1.674], [-2.083, -0.162, -2.967], [1.883, -1.482, 0.601], [1.661, -0.131, 2.738], [0.13, -0.836, 3.272], [-0.039, -0.788, -1.014], [0.703, 0.312, -2.192], [-1.99, 0.774, -0.816], [-1.256, 1.833, -2.037]]}

O=C1NC(=O)[C@@H](C2CCC2)[C@@H]1c1cccs1

{"atoms": ["O", "C", "N", "C", "O", "C", "C", "C", "C", "C", "C", "C", "C", "C", "C", "S", "H", "H", "H", "H", "H", "H", "H", "H", "H", "H", "H", "H", "H"],
 "positions": [[0.68, -1.864, 3.143], [0.387, -0.873, 2.529], [-0.042, 0.319, 3.089], [-0.374, 1.303, 2.171], [-0.697, 2.428, 2.454], [-0.272, 0.685, 0.787], [0.384, 1.596, -0.226], [-0.365, 2.856, -0.709], [0.201, 2.589, -2.121], [0.436, 1.121, -1.697], [0.458, -0.65, 1.016], [-0.017, -1.816, 0.216], [0.739, -2.674, -0.531], [-0.031, -3.695, -1.155], [-1.36, -3.59, -0.866], [-1.68, -2.258, 0.162], [-0.097, 0.461, 4.085], [-1.3, 0.487, 0.467], [1.387, 1.867, 0.117], [-1.443, 2.693, -0.677], [-0.138, 3.798, -0.219], [1.144, 3.111, -2.275], [-0.45, 2.77, -2.973], [-0.43, 0.499, -1.927], [1.335, 0.617, -2.043], [1.522, -0.516, 0.796], [1.811, -2.578, -0.624], [0.381, -4.463, -1.789], [-2.167, -4.219, -1.199]]}

O=C/C=C/C=C\C(F)F

{"atoms": ["O", "C", "C", "C", "C", "C", "C", "F", "F", "H", "H", "H", "H", "H", "H"],
 "positions": [[3.662, -1.965, -0.579], [2.51, -1.724, -0.293], [1.886, -0.408, -0.457], [0.6, -0.212, -0.122], [-0.065, 1.069, -0.264], [-1.34, 1.343, 0.045], [-2.324, 0.373, 0.596], [-2.791, 0.83, 1.789], [-3.396, 0.293, -0.238], [1.85, -2.51, 0.119], [2.504, 0.387, -0.856], [0.043, -1.056, 0.271], [0.544, 1.872, -0.659], [-1.735, 2.34, -0.102], [-1.947, -0.633, 0.751]]}